Conformers of C[Si](C)(C)[C@]1(Br)CCC[C@@H]1Cl (computed, gas phase, atoms numbered as in the SMILES, hydrogens last, machine-learned potential, ±0.004 eV)

conformer: shape; relative energy (eV)
- 1: C1-Si2-C5-Br6 -73°; 0.000
- 2: C1-Si2-C5-Br6 -165°; 0.121
- 3: C1-Si2-C5-Br6 67°; 0.121